## Calculated vibrations (isolated molecules, harmonic)

### CC(C)c1nncnc1C(=O)N[C@@H]1CCc2nccnc2C1, C15H18N6O

Vibrational wavenumbers, cm⁻¹: 12, 29, 38, 47, 77, 86, 105, 124, 154, 173, 183, 224, 251, 260, 272, 285, 299, 306, 340, 378, 412, 432, 445, 451, 476, 513, 531, 552, 560, 586, 596, 626, 659, 681, 736, 748, 762, 804, 849, 856, 863, 890, 898, 920, 937, 940, 949, 964, 981, 988, 1031, 1053, 1078, 1080, 1094, 1108, 1134, 1146, 1156, 1162, 1173, 1182, 1194, 1207, 1234, 1245, 1259, 1266, 1282, 1303, 1333, 1336, 1346, 1355, 1376, 1378, 1390, 1399, 1419, 1422, 1443, 1458, 1481, 1482, 1494, 1495, 1496, 1502, 1510, 1518, 1545, 1558, 1585, 1590, 1612, 1737, 3014, 3028, 3036, 3036, 3044, 3046, 3094, 3102, 3103, 3111, 3116, 3119, 3131, 3140, 3177, 3195, 3210, 3602
Zero-point energy: 856.5 kJ/mol
Entropy at 298.15 K (vibrations below 60 cm^-1 counted as 60): 597.6 J/(mol K)
Rotational constants (GHz): 0.780, 0.114, 0.104

### CC(C)c1nncnc1C(=O)c1cc(C(F)F)ccc1C(=O)O, C15H13F2N3O3

Vibrational wavenumbers, cm⁻¹: 16, 18, 27, 48, 55, 75, 82, 106, 109, 135, 163, 177, 189, 228, 241, 244, 254, 272, 291, 306, 329, 344, 402, 413, 440, 460, 488, 504, 545, 577, 579, 600, 616, 629, 657, 684, 701, 705, 755, 784, 815, 818, 851, 872, 904, 919, 936, 939, 964, 982, 998, 1007, 1050, 1089, 1093, 1114, 1132, 1140, 1154, 1170, 1185, 1196, 1222, 1228, 1262, 1295, 1316, 1330, 1339, 1364, 1383, 1390, 1398, 1399, 1407, 1418, 1449, 1461, 1495, 1498, 1509, 1522, 1538, 1556, 1583, 1625, 1660, 1746, 1781, 3037, 3043, 3089, 3100, 3117, 3120, 3125, 3137, 3202, 3210, 3213, 3227, 3773
Zero-point energy: 700.7 kJ/mol
Entropy at 298.15 K (vibrations below 60 cm^-1 counted as 60): 630.8 J/(mol K)
Rotational constants (GHz): 0.464, 0.154, 0.141

### CC(C)c1nncnc1P(C)C, C8H14N3P

Vibrational wavenumbers, cm⁻¹: 41, 73, 82, 134, 146, 178, 204, 214, 222, 236, 250, 267, 277, 324, 360, 395, 483, 500, 592, 619, 679, 697, 736, 824, 834, 840, 886, 915, 921, 938, 966, 972, 980, 1044, 1085, 1128, 1140, 1174, 1203, 1249, 1317, 1327, 1333, 1349, 1380, 1399, 1418, 1448, 1459, 1462, 1476, 1479, 1492, 1500, 1508, 1520, 1534, 1563, 3035, 3037, 3041, 3042, 3052, 3112, 3118, 3123, 3126, 3132, 3132, 3139, 3146, 3204
Zero-point energy: 563.5 kJ/mol
Entropy at 298.15 K (vibrations below 60 cm^-1 counted as 60): 478.4 J/(mol K)
Rotational constants (GHz): 1.036, 0.737, 0.508

### CC(C)c1nncs1, C5H8N2S

Vibrational wavenumbers, cm⁻¹: 19, 142, 187, 236, 266, 313, 352, 467, 579, 585, 646, 657, 771, 826, 898, 912, 939, 978, 1032, 1042, 1139, 1193, 1243, 1269, 1335, 1350, 1406, 1425, 1452, 1493, 1498, 1498, 1512, 1528, 3035, 3036, 3072, 3109, 3116, 3126, 3128, 3245
Zero-point energy: 335.3 kJ/mol
Entropy at 298.15 K (vibrations below 60 cm^-1 counted as 60): 369.5 J/(mol K)
Rotational constants (GHz): 3.359, 1.301, 1.173

### CC(C)c1nnn(C(=O)[C@@H]2Cc3ccccc3S2)n1, C13H14N4OS

Vibrational wavenumbers, cm⁻¹: 20, 25, 42, 49, 94, 117, 126, 159, 195, 211, 229, 237, 250, 272, 305, 343, 367, 420, 431, 480, 491, 500, 513, 549, 585, 660, 670, 693, 706, 714, 748, 759, 792, 796, 853, 874, 910, 940, 945, 959, 982, 995, 998, 1018, 1046, 1055, 1078, 1084, 1111, 1143, 1148, 1174, 1178, 1201, 1207, 1220, 1237, 1267, 1279, 1311, 1328, 1350, 1350, 1358, 1392, 1405, 1406, 1427, 1470, 1484, 1496, 1499, 1505, 1510, 1515, 1573, 1624, 1641, 1826, 3040, 3042, 3048, 3073, 3112, 3122, 3122, 3124, 3128, 3135, 3181, 3189, 3200, 3210
Zero-point energy: 679.8 kJ/mol
Entropy at 298.15 K (vibrations below 60 cm^-1 counted as 60): 551.5 J/(mol K)
Rotational constants (GHz): 1.005, 0.161, 0.157